**Reaction enthalpies from bond strengths, computed (isolated molecules, 298.15 K, bond dissociation enthalpies in kcal/mol, machine-learned potential, ±0.5 kcal/mol)**

C=Cc1cccc(S)c1 + chloromethane, CCl -> C=Cc1cccc(SC)c1 + hydrogen chloride, Cl: ΔH -6.2 kcal/mol
  broken: S-H in C=Cc1cccc(S)c1 80.4, C-Cl in chloromethane, CCl 83.6
  formed: S-C in C=Cc1cccc(SC)c1 67.2, H-Cl in hydrogen chloride, Cl 103.0